**Reaction enthalpies from bond strengths (computed, gas phase, 298.15 K, bond dissociation enthalpies in kJ/mol, from a machine-learned potential, ±2 kJ/mol)**

COC(=O)CC(N)CN(C)C + hydrogen ([H][H]) -> COC(=O)CCN + trimethylamine (CN(C)C): ΔH -25 kJ/mol
  broken: C-C in COC(=O)CC(N)CN(C)C 313, H-H in hydrogen ([H][H]) 435
  formed: C-H in COC(=O)CCN 386, C-H in trimethylamine (CN(C)C) 387